## Electron affinities of radicals, calculated (isolated molecules, 298.15 K, from a machine-learned potential, ±0.5 kcal/mol)

radical	anion	electron affinity (kcal/mol)
[NH]C(=O)CNC(=O)CBr	[NH-]C(=O)CNC(=O)CBr	80.6
NC(=O)[CH]NC(=O)CBr	NC(=O)[CH-]NC(=O)CBr	40.5
NC(=O)C[N]C(=O)CBr	NC(=O)C[N-]C(=O)CBr	83.8
NC(=O)CNC(=O)[CH]Br	NC(=O)CNC(=O)[CH-]Br	53.7
[NH]C(=O)CNC(=O)CC(F)(F)F	[NH-]C(=O)CNC(=O)CC(F)(F)F	82.8
NC(=O)[CH]NC(=O)CC(F)(F)F	NC(=O)[CH-]NC(=O)CC(F)(F)F	43.7
NC(=O)C[N]C(=O)CC(F)(F)F	NC(=O)C[N-]C(=O)CC(F)(F)F	85.7
NC(=O)CNC(=O)[CH]C(F)(F)F	NC(=O)CNC(=O)[CH-]C(F)(F)F	69.2
[NH]C(=O)CNC(=O)CC1CC1	[NH-]C(=O)CNC(=O)CC1CC1	79.6
NC(=O)[CH]NC(=O)CC1CC1	NC(=O)[CH-]NC(=O)CC1CC1	34.8
NC(=O)C[N]C(=O)CC1CC1	NC(=O)C[N-]C(=O)CC1CC1	76.4
NC(=O)CNC(=O)[CH]C1CC1	NC(=O)CNC(=O)[CH-]C1CC1	41.8
[NH]C(=O)CNC(=O)CCc1ccccc1	[NH-]C(=O)CNC(=O)CCc1ccccc1	80.7
NC(=O)[CH]NC(=O)CCc1ccccc1	NC(=O)[CH-]NC(=O)CCc1ccccc1	37.4
NC(=O)C[N]C(=O)CCc1ccccc1	NC(=O)C[N-]C(=O)CCc1ccccc1	77.6
NC(=O)CNC(=O)[CH]Cc1ccccc1	NC(=O)CNC(=O)[CH-]Cc1ccccc1	48.8
[NH]C(=O)CNC(=O)CF	[NH-]C(=O)CNC(=O)CF	80.5
NC(=O)[CH]NC(=O)CF	NC(=O)[CH-]NC(=O)CF	38.9
NC(=O)C[N]C(=O)CF	NC(=O)C[N-]C(=O)CF	82.2
NC(=O)CNC(=O)[CH]F	NC(=O)CNC(=O)[CH-]F	46.6
[NH]C(=O)CNC(=O)CO	[NH-]C(=O)CNC(=O)CO	80.0
NC(=O)[CH]NC(=O)CO	NC(=O)[CH-]NC(=O)CO	41.6
NC(=O)C[N]C(=O)CO	NC(=O)C[N-]C(=O)CO	84.0
NC(=O)CNC(=O)[CH]O	NC(=O)CNC(=O)[CH-]O	33.5
NC(=O)CNC(=O)C[O]	NC(=O)CNC(=O)C[O-]	68.8